## Bond strengths (computed, gas phase, 298.15 K, some bonds left out, ±0.02 eV)

### COC(=O)C1CCN(S)C(=O)C1

| bond | radicals formed | bond dissociation enthalpy (eV) |
| --- | --- | --- |
| C-O | methoxy radical, C[O] + O=[C]C1CCN(S)C(=O)C1 | 4.380 |
| C-H | COC(=O)C1[CH]CN(S)C(=O)C1 + hydrogen atom, [H] | 4.357 |
| C-H | [CH2]OC(=O)C1CCN(S)C(=O)C1 + hydrogen atom, [H] | 4.326 |
| C-H | COC(=O)C1[CH]C(=O)N(S)CC1 + hydrogen atom, [H] | 4.072 |
| C-C | CO[C]=O + O=C1C[CH]CCN1S | 3.990 |
| C-H | COC(=O)C1C[CH]N(S)C(=O)C1 + hydrogen atom, [H] | 3.988 |
| C-H | COC(=O)[C]1CCN(S)C(=O)C1 + hydrogen atom, [H] | 3.951 |
| C-O | methyl radical, [CH3] + [O]C(=O)C1CCN(S)C(=O)C1 | 3.850 |
| S-H | COC(=O)C1CCN([S])C(=O)C1 + hydrogen atom, [H] | 3.290 |
| N-S | COC(=O)C1CC[N]C(=O)C1 + sulfanyl radical, [SH] | 2.987 |

### COC(=O)N1CCC(C#N)CC1=O

| bond | radicals formed | bond dissociation enthalpy (eV) |
| --- | --- | --- |
| C-C | COC(=O)N1CC[CH]CC1=O + [C]#N | 5.043 |
| C-H | COC(=O)N1C[CH]C(C#N)CC1=O + hydrogen atom, [H] | 4.352 |
| C-H | [CH2]OC(=O)N1CCC(C#N)CC1=O + hydrogen atom, [H] | 4.346 |
| C-N | CO[C]=O + N#CC1CC[N]C(=O)C1 | 4.240 |
| C-O | methoxy radical, C[O] + N#CC1CCN([C]=O)C(=O)C1 | 4.196 |
| C-H | COC(=O)N1CCC(C#N)[CH]C1=O + hydrogen atom, [H] | 4.105 |
| C-H | COC(=O)N1[CH]CC(C#N)CC1=O + hydrogen atom, [H] | 4.098 |
| C-H | COC(=O)N1CC[C](C#N)CC1=O + hydrogen atom, [H] | 3.867 |
| C-O | methyl radical, [CH3] + N#CC1CCN(C([O])=O)C(=O)C1 | 3.632 |

### COC(=O)N1CCC(C(C)(C)C)CC1=O

| bond | radicals formed | bond dissociation enthalpy (eV) |
| --- | --- | --- |
| C-H | [CH2]C(C)(C)C1CCN(C(=O)OC)C(=O)C1 + hydrogen atom, [H] | 4.421 |
| C-H | COC(=O)N1C[CH]C(C(C)(C)C)CC1=O + hydrogen atom, [H] | 4.257 |
| C-N | CO[C]=O + CC(C)(C)C1CC[N]C(=O)C1 | 4.218 |
| C-O | methoxy radical, C[O] + CC(C)(C)C1CCN([C]=O)C(=O)C1 | 4.150 |
| C-H | COC(=O)N1CC[C](C(C)(C)C)CC1=O + hydrogen atom, [H] | 4.138 |
| C-H | COC(=O)N1[CH]CC(C(C)(C)C)CC1=O + hydrogen atom, [H] | 4.099 |
| C-H | COC(=O)N1CCC(C(C)(C)C)[CH]C1=O + hydrogen atom, [H] | 3.981 |
| C-C | COC(=O)N1CCC([C](C)C)CC1=O + methyl radical, [CH3] | 3.734 |
| C-C | COC(=O)N1CC[CH]CC1=O + tert-butyl radical, C[C](C)C | 3.588 |
| C-O | methyl radical, [CH3] + CC(C)(C)C1CCN(C([O])=O)C(=O)C1 | 3.549 |

### COC(=O)N1CCC(C(F)(F)F)CC1=O

| bond | radicals formed | bond dissociation enthalpy (eV) |
| --- | --- | --- |
| C-F | COC(=O)N1CCC([C](F)F)CC1=O + fluorine atom, [F] | 5.532 |
| C-H | [CH2]OC(=O)N1CCC(C(F)(F)F)CC1=O + hydrogen atom, [H] | 4.330 |
| C-H | COC(=O)N1C[CH]C(C(F)(F)F)CC1=O + hydrogen atom, [H] | 4.327 |
| C-H | COC(=O)N1CC[C](C(F)(F)F)CC1=O + hydrogen atom, [H] | 4.271 |
| C-C | COC(=O)N1CC[CH]CC1=O + F[C](F)F | 4.241 |
| C-N | CO[C]=O + O=C1CC(C(F)(F)F)CC[N]1 | 4.235 |
| C-O | methoxy radical, C[O] + O=[C]N1CCC(C(F)(F)F)CC1=O | 4.182 |
| C-H | COC(=O)N1[CH]CC(C(F)(F)F)CC1=O + hydrogen atom, [H] | 4.105 |
| C-H | COC(=O)N1CCC(C(F)(F)F)[CH]C1=O + hydrogen atom, [H] | 4.082 |
| C-O | methyl radical, [CH3] + [O]C(=O)N1CCC(C(F)(F)F)CC1=O | 3.612 |

### COC(=O)N1CCC(C)CC1=O

| bond | radicals formed | bond dissociation enthalpy (eV) |
| --- | --- | --- |
| C-H | [CH2]C1CCN(C(=O)OC)C(=O)C1 + hydrogen atom, [H] | 4.432 |
| C-H | [CH2]OC(=O)N1CCC(C)CC1=O + hydrogen atom, [H] | 4.318 |
| C-H | COC(=O)N1C[CH]C(C)CC1=O + hydrogen atom, [H] | 4.315 |
| C-N | CO[C]=O + CC1CC[N]C(=O)C1 | 4.218 |
| C-H | COC(=O)N1CC[C](C)CC1=O + hydrogen atom, [H] | 4.184 |
| C-O | methoxy radical, C[O] + CC1CCN([C]=O)C(=O)C1 | 4.156 |
| C-H | COC(=O)N1[CH]CC(C)CC1=O + hydrogen atom, [H] | 4.101 |
| C-H | COC(=O)N1CCC(C)[CH]C1=O + hydrogen atom, [H] | 4.033 |
| C-C | COC(=O)N1CC[CH]CC1=O + methyl radical, [CH3] | 3.825 |
| C-O | methyl radical, [CH3] + CC1CCN(C([O])=O)C(=O)C1 | 3.562 |

### COC(=O)N1CCC(C2CC2)CC1=O

| bond | radicals formed | bond dissociation enthalpy (eV) |
| --- | --- | --- |
| C-H | COC(=O)N1CCC(C2[CH]C2)CC1=O + hydrogen atom, [H] | 4.726 |
| C-H | COC(=O)N1CCC([C]2CC2)CC1=O + hydrogen atom, [H] | 4.633 |
| C-H | [CH2]OC(=O)N1CCC(C2CC2)CC1=O + hydrogen atom, [H] | 4.317 |
| C-H | COC(=O)N1C[CH]C(C2CC2)CC1=O + hydrogen atom, [H] | 4.310 |
| C-N | CO[C]=O + O=C1CC(C2CC2)CC[N]1 | 4.217 |
| C-C | COC(=O)N1CC[CH]CC1=O + [CH]1CC1 | 4.217 |
| C-O | methoxy radical, C[O] + O=[C]N1CCC(C2CC2)CC1=O | 4.156 |
| C-H | COC(=O)N1CC[C](C2CC2)CC1=O + hydrogen atom, [H] | 4.134 |
| C-H | COC(=O)N1[CH]CC(C2CC2)CC1=O + hydrogen atom, [H] | 4.093 |
| C-H | COC(=O)N1CCC(C2CC2)[CH]C1=O + hydrogen atom, [H] | 4.031 |
| C-O | methyl radical, [CH3] + [O]C(=O)N1CCC(C2CC2)CC1=O | 3.560 |

### COC(=O)N1CCC(CN)CC1=O

| bond | radicals formed | bond dissociation enthalpy (eV) |
| --- | --- | --- |
| N-H | COC(=O)N1CCC(C[NH])CC1=O + hydrogen atom, [H] | 4.337 |
| C-H | COC(=O)N1C[CH]C(CN)CC1=O + hydrogen atom, [H] | 4.322 |
| C-H | [CH2]OC(=O)N1CCC(CN)CC1=O + hydrogen atom, [H] | 4.317 |
| C-N | CO[C]=O + NCC1CC[N]C(=O)C1 | 4.217 |
| C-H | COC(=O)N1CC[C](CN)CC1=O + hydrogen atom, [H] | 4.204 |
| C-O | methoxy radical, C[O] + NCC1CCN([C]=O)C(=O)C1 | 4.147 |
| C-H | COC(=O)N1[CH]CC(CN)CC1=O + hydrogen atom, [H] | 4.098 |
| C-H | COC(=O)N1CCC(CN)[CH]C1=O + hydrogen atom, [H] | 4.028 |
| C-H | COC(=O)N1CCC([CH]N)CC1=O + hydrogen atom, [H] | 4.010 |
| C-N | [CH2]C1CCN(C(=O)OC)C(=O)C1 + amino radical, [NH2] | 3.741 |
| C-O | methyl radical, [CH3] + NCC1CCN(C([O])=O)C(=O)C1 | 3.559 |
| C-C | COC(=O)N1CC[CH]CC1=O + [CH2]N | 3.499 |

### COC(=O)N1CCC(Cc2ccccc2)CC1=O

| bond | radicals formed | bond dissociation enthalpy (eV) |
| --- | --- | --- |
| C-H | COC(=O)N1CCC(Cc2cc[c]cc2)CC1=O + hydrogen atom, [H] | 4.901 |
| C-H | COC(=O)N1CCC(Cc2c[c]ccc2)CC1=O + hydrogen atom, [H] | 4.884 |
| C-H | COC(=O)N1CCC(Cc2[c]cccc2)CC1=O + hydrogen atom, [H] | 4.880 |
| C-C | [CH2]C1CCN(C(=O)OC)C(=O)C1 + phenyl radical, [c]1ccccc1 | 4.503 |
| C-H | [CH2]OC(=O)N1CCC(Cc2ccccc2)CC1=O + hydrogen atom, [H] | 4.319 |
| C-H | COC(=O)N1C[CH]C(Cc2ccccc2)CC1=O + hydrogen atom, [H] | 4.285 |
| C-N | CO[C]=O + O=C1CC(Cc2ccccc2)CC[N]1 | 4.218 |
| C-H | COC(=O)N1CC[C](Cc2ccccc2)CC1=O + hydrogen atom, [H] | 4.188 |
| C-O | methoxy radical, C[O] + O=[C]N1CCC(Cc2ccccc2)CC1=O | 4.154 |
| C-H | COC(=O)N1[CH]CC(Cc2ccccc2)CC1=O + hydrogen atom, [H] | 4.105 |
| C-H | COC(=O)N1CCC(Cc2ccccc2)[CH]C1=O + hydrogen atom, [H] | 4.030 |
| C-H | COC(=O)N1CCC([CH]c2ccccc2)CC1=O + hydrogen atom, [H] | 3.922 |
| C-O | methyl radical, [CH3] + [O]C(=O)N1CCC(Cc2ccccc2)CC1=O | 3.562 |
| C-C | COC(=O)N1CC[CH]CC1=O + benzyl radical, [CH2]c1ccccc1 | 3.310 |